Calculated tautomeric equilibria (gas phase, 298.15 K, ±1 to 3 kJ/mol)

tautomer A	tautomer B	ΔH (A to B) (kJ/mol)	ΔG (A to B) (kJ/mol)	B at equilibrium (%)
O=CC(=O)S	O=CC(O)=S	11	13	<1
C#Cc1cc(OC)n[nH]1	C#Cc1cc(OC)[nH]n1	13	13	<1
CC(=O)NCOC(=O)c1cccc(C(F)(F)F)c1	C=C(O)NCOC(=O)c1cccc(C(F)(F)F)c1	98	102	<1
CC(=O)NCOC(=O)c1cccc(C(F)(F)F)c1	CC(O)=NCOC(=O)c1cccc(C(F)(F)F)c1	56	61	<1
CCc1cnccc1NC(C)=O	CCc1c[nH]ccc1=NC(C)=O	62	63	<1
CCc1cnccc1NC(C)=O	C=C(O)N=c1cc[nH]cc1CC	136	140	<1
CCc1cnccc1NC(C)=O	CCc1cnccc1N=C(C)O	37	38	<1
CCc1cnccc1NC(C)=O	C=C(O)Nc1ccncc1CC	98	100	<1
ON=CN1CCCC1	O=NCN1CCCC1	91	90	<1
C#Cc1cccc(C(=O)CCc2ccccc2)c1	C#Cc1cccc(C(O)=CCc2ccccc2)c1	45	43	<1